Deprotonation enthalpies (calculated, isolated molecules, 298.15 K, ±2 kJ/mol)

NC(=O)C(Cl)CO:

ion formed,atom,deprotonation enthalpy (kJ/mol)
[NH-]C(=O)C(Cl)CO,N,1448.3
NC(=O)[C-](Cl)CO,C,1503.3

O=C(O)N(F)c1ccco1:

ion formed,atom,deprotonation enthalpy (kJ/mol)
O=C([O-])N(F)c1ccco1,O,1368.1

CC(=O)NC1CCCC1[N+](=O)[O-]:

ion formed,atom,deprotonation enthalpy (kJ/mol)
CC(=O)NC1CCC[C-]1[N+](=O)[O-],C,1432.2
CC(=O)[N-]C1CCCC1[N+](=O)[O-],N,1454.4
[CH2-]C(=O)NC1CCCC1[N+](=O)[O-],C,1529.1